## Calculated conformers (isolated molecules, atoms numbered as in the SMILES, hydrogens last, from a machine-learned potential, ±0.4 kJ/mol)

### CO[C@@H]1C=CCC[C@@H]1C1CCC1

conformer: shape, energy above the lowest (kJ/mol)
- 1: C1-O2-C3-C4 -65°; C7-C8-C9-C10 70°, 0.0
- 2: C1-O2-C3-C4 -160°; C7-C8-C9-C10 160°, 3.4
- 3: C1-O2-C3-C4 59°; C7-C8-C9-C10 67°, 8.6
- 4: C1-O2-C3-C4 -68°; C7-C8-C9-C10 -158°, 9.3
- 5: C1-O2-C3-C4 -157°; C7-C8-C9-C10 -94°, 13.9

### CO[C@@H]1C=CCC[C@H]1C1CCC1

- 1: C1-O2-C3-C4 -83°; C7-C8-C9-C10 -64°, 0.0
- 2: C1-O2-C3-C4 -64°; C7-C8-C9-C10 -64°, 0.4
- 3: C1-O2-C3-C4 -154°; C7-C8-C9-C10 -62°, 0.4
- 4: C1-O2-C3-C4 61°; C7-C8-C9-C10 -169°, 2.4
- 5: C1-O2-C3-C4 65°; C7-C8-C9-C10 52°, 5.6

### CO[C@@H]1C=CCC[C@@H]1CCl

- 1: C1-O2-C3-C4 -71°; C7-C8-C9-Cl10 177°, 0.0
- 2: C1-O2-C3-C4 -80°; C7-C8-C9-Cl10 61°, 4.2
- 3: C1-O2-C3-C4 57°; C7-C8-C9-Cl10 66°, 11.4
- 4: C1-O2-C3-C4 -65°; C7-C8-C9-Cl10 -41°, 18.0
- 5: C1-O2-C3-C4 30°; C7-C8-C9-Cl10 60°, 20.2

### CO[C@@H]1C=CCC[C@H]1CCl

- 1: C1-O2-C3-C4 -83°; C7-C8-C9-Cl10 60°, 0.0
- 2: C1-O2-C3-C4 64°; C7-C8-C9-Cl10 -67°, 3.7
- 3: C1-O2-C3-C4 62°; C7-C8-C9-Cl10 58°, 5.5
- 4: C1-O2-C3-C4 -152°; C7-C8-C9-Cl10 -168°, 5.9
- 5: C1-O2-C3-C4 -62°; C7-C8-C9-Cl10 -59°, 6.3